Computed deprotonation enthalpies of O=C(O)CNBr (isolated molecules, 298.15 K, ±1.8 kJ/mol)

ion formed	atom	deprotonation enthalpy (kJ/mol)
O=C([O-])CNBr	O	1392.1